## Isomers, calculated (gas phase, 298.15 K)

### C4H5NO3 (±1.5 kJ/mol)

isomer: enthalpy above the lowest of these (kJ/mol)
- N#CC[C@@H]1COOO1: 454.2
- C=C(O)/C=C/[N+](=O)[O-]: 275.7
- NC(=O)[C@@H]1O[C@H]1C=O: 17.6
- O=C[C@@H]1N[C@H]1C(=O)O: 0.0

### C8H10N2O2 (±0.9 kJ/mol)

- C=CC/C=N\OC(=O)CCC#N: 4.0
- C=CC/C=N/OC(=O)CCC#N: 0.0

### C12H12O2 (±3 kJ/mol)

- Cc1ccc(CC(=C=O)[C@@H]2CO2)cc1: 132.7
- CC(=O)CC(=C=O)c1ccc(C)cc1: 0.0

### C11H13FN4OS (±1.2 kJ/mol)

- C#Cc1cocc1/N=N/[C@@H]1C[C@H](NCF)S[C@H]1N: 11.1
- C#Cc1cocc1/N=N/[C@@H]1C[C@@H](NCF)S[C@H]1N: 5.7
- C#Cc1cocc1/N=N/[C@@H]1C[C@H](NCF)S[C@@H]1N: 0.0